# Conformers, calculated (isolated molecules, atoms numbered as in the SMILES, hydrogens last, machine-learned potential, ±0.004 eV)

## C[C@@]1(NO)CN[C@@H](/C=N/[C@H]2CNC[C@H]2C(F)F)C1

| conformer | shape | relative energy (eV) |
| --- | --- | --- |
| 1 | C1-C2-N3-O4 -74°; C2-N3-O4-H23 123°; N6-C7-C8-N9 2°; C8-N9-C10-C11 140°; C13-C14-C15-F16 172° | 0.000 |
| 2 | C1-C2-N3-O4 67°; C2-N3-O4-H23 -125°; N6-C7-C8-N9 -9°; C8-N9-C10-C11 113°; C13-C14-C15-F16 -65° | 0.029 |
| 3 | C1-C2-N3-O4 55°; C2-N3-O4-H23 124°; N6-C7-C8-N9 16°; C8-N9-C10-C11 120°; C13-C14-C15-F16 -176°; hydrogen bond N6-H···N9 2.25 Å | 0.046 |
| 4 | C1-C2-N3-O4 -71°; C2-N3-O4-H23 124°; N6-C7-C8-N9 10°; C8-N9-C10-C11 115°; C13-C14-C15-F16 -60°; hydrogen bond N6-H···N9 2.22 Å | 0.048 |
| 5 | C1-C2-N3-O4 172°; C2-N3-O4-H23 127°; N6-C7-C8-N9 13°; C8-N9-C10-C11 116°; C13-C14-C15-F16 -178°; hydrogen bond N6-H···N9 2.23 Å | 0.056 |

## C[C@@]1(NO)CN[C@@H](/C=N\[C@H]2CNC[C@@H]2C(F)F)C1

| conformer | shape | relative energy (eV) |
| --- | --- | --- |
| 1 | C1-C2-N3-O4 -56°; C2-N3-O4-H23 -116°; N6-C7-C8-N9 -137°; C8-N9-C10-C11 142°; C13-C14-C15-F16 -176° | 0.000 |
| 2 | C1-C2-N3-O4 68°; C2-N3-O4-H23 -124°; N6-C7-C8-N9 -167°; C8-N9-C10-C11 121°; C13-C14-C15-F16 177° | 0.050 |
| 3 | C1-C2-N3-O4 68°; C2-N3-O4-H23 -126°; N6-C7-C8-N9 -170°; C8-N9-C10-C11 135°; C13-C14-C15-F16 -60° | 0.059 |
| 4 | C1-C2-N3-O4 74°; C2-N3-O4-H23 -125°; N6-C7-C8-N9 -142°; C8-N9-C10-C11 149°; C13-C14-C15-F16 -64° | 0.068 |
| 5 | C1-C2-N3-O4 -177°; C2-N3-O4-H23 -131°; N6-C7-C8-N9 -166°; C8-N9-C10-C11 105°; C13-C14-C15-F16 -176° | 0.085 |

## C#C[C@@H](CC(N)=O)Oc1ccon1

| conformer | shape | relative energy (eV) |
| --- | --- | --- |
| 1 | C2-C3-C4-C5 -92°; C3-C4-C5-N6 -66°; C4-C5-N6-H18 -2°; C2-C3-O8-C9 161°; C3-O8-C9-C10 -179°; hydrogen bond N6-H···N13 2.25 Å | 0.000 |
| 2 | C2-C3-C4-C5 -173°; C3-C4-C5-N6 -140°; C4-C5-N6-H18 177°; C2-C3-O8-C9 77°; C3-O8-C9-C10 -180° | 0.022 |
| 3 | C2-C3-C4-C5 -175°; C3-C4-C5-N6 -108°; C4-C5-N6-H18 171°; C2-C3-O8-C9 -56°; C3-O8-C9-C10 105°; hydrogen bond N6-H···N13 2.23 Å | 0.037 |
| 4 | C2-C3-C4-C5 -68°; C3-C4-C5-N6 129°; C4-C5-N6-H18 -174°; C2-C3-O8-C9 74°; C3-O8-C9-C10 -177° | 0.057 |

## O=[N+]([O-])CO[C@@]1(F)SC[C@@H]2CO[C@@](S)(Br)O[C@H]21

| conformer | shape | relative energy (eV) |
| --- | --- | --- |
| 1 | O1-N2-C4-O5 -2°; N2-C4-O5-C6 -93°; C4-O5-C6-F7 35°; O12-C13-S14-H25 -65° | 0.000 |
| 2 | O1-N2-C4-O5 -2°; N2-C4-O5-C6 -92°; C4-O5-C6-F7 36°; O12-C13-S14-H25 49°; C9 on C10 equatorial; S14 on C13 axial; Br15 on C13 equatorial; C6 on C17 equatorial | 0.026 |
| 3 | O1-N2-C4-O5 -177°; N2-C4-O5-C6 110°; C4-O5-C6-F7 59°; O12-C13-S14-H25 65° | 0.035 |
| 4 | O1-N2-C4-O5 -180°; N2-C4-O5-C6 -94°; C4-O5-C6-F7 36°; O12-C13-S14-H25 -179° | 0.045 |
| 5 | O1-N2-C4-O5 13°; N2-C4-O5-C6 90°; C4-O5-C6-F7 -55°; O12-C13-S14-H25 -173°; C9 on C10 equatorial; S14 on C13 axial; Br15 on C13 equatorial; C6 on C17 equatorial | 0.069 |